**Calculated isomers (isolated molecules, 298.15 K, machine-learned potential, ±0.009 eV)**

**C5H9BrO2**

isomer	enthalpy above the lowest of these (eV)
OCC/C=C(\O)CBr	0.000
OCC/C=C(/O)CBr	0.131

**C7H11BrO2**

isomer	enthalpy above the lowest of these (eV)
O=C(O)[C@H]1CCCC[C@@H]1Br	0.000
O=C(O)[C@H]1CCCC[C@H]1Br	0.015

**C10H10F3NO2**

isomer	enthalpy above the lowest of these (eV)
C=C[C@H](N/C=C\OC(F)(F)F)c1ccco1	0.000
C=C[C@H](N/C=C/OC(F)(F)F)c1ccco1	0.076

**C5H8BrNO**

isomer	enthalpy above the lowest of these (eV)
C=C[C@H](Br)O/C=C\N	0.000
C=C[C@H](Br)O/C=C/N	0.157

**C10H11NO**

isomer	enthalpy above the lowest of these (eV)
CC(=O)/C=C/c1ccc(N)cc1	0.000
CC(=O)/C=C\c1ccc(N)cc1	0.220

**C16H22O2S**

isomer	enthalpy above the lowest of these (eV)
CC(=O)[C@H]1C[C@@H](CCO)CC[C@@H]1Sc1ccccc1	0.000
CC(=O)[C@H]1C[C@@H](CCO)CC[C@H]1Sc1ccccc1	0.027
CC(=O)[C@H]1C[C@H](CCO)CC[C@@H]1Sc1ccccc1	0.028
CC(=O)[C@H]1C[C@H](CCO)CC[C@H]1Sc1ccccc1	0.071